Relaxed molecules, computed positions (Å). Atoms in the order of the SMILES, hydrogens last

# C[C@@](N)(C#N)[N+](=O)[O-]

atom,x (Å),y (Å),z (Å)
C1,0.272,0.398,1.296
C2,0.174,0.003,-0.170
N3,0.132,1.132,-1.014
C4,1.273,-0.888,-0.568
N5,2.161,-1.552,-0.891
N6,-1.131,-0.875,-0.264
O7,-1.079,-1.986,0.225
O8,-2.103,-0.350,-0.772
H9,1.194,0.952,1.445
H10,0.263,-0.485,1.928
H11,-0.575,1.035,1.547
H12,-0.641,1.735,-0.771
H13,0.059,0.882,-1.991

Angles: C1–C2–N3 112°, C1–C2–C4 112°, C1–C2–N6 105°, N3–C2–C4 110°, N3–C2–N6 113°, C4–C2–N6 105°, C2–C4–N5 178°, C2–N6–O7 117°, C2–N6–O8 117°, O7–N6–O8 127°

# CCOC(=O)OCc1ccc([N+](=O)[O-])cc1

atom,x (Å),y (Å),z (Å)
C1,-2.317,2.747,1.126
C2,-1.810,3.462,-0.103
O3,-0.466,3.047,-0.425
C4,-0.379,1.894,-1.075
O5,-1.298,1.207,-1.442
O6,0.916,1.626,-1.267
C7,1.171,0.360,-1.903
C8,1.098,-0.767,-0.915
C9,-0.010,-1.613,-0.879
C10,-0.075,-2.648,0.046
C11,0.978,-2.810,0.931
N12,0.914,-3.902,1.912
O13,-0.078,-4.615,1.904
O14,1.859,-4.029,2.678
C15,2.091,-1.983,0.924
C16,2.142,-0.959,-0.009
H17,-3.303,3.128,1.390
H18,-2.401,1.679,0.938
H19,-1.646,2.911,1.967
H20,-2.447,3.280,-0.964
H21,-1.720,4.530,0.064
H22,0.463,0.216,-2.716
H23,2.177,0.461,-2.302
H24,-0.827,-1.449,-1.566
H25,-0.920,-3.317,0.092
H26,2.888,-2.152,1.632
H27,3.001,-0.302,-0.036

Angles: C1–C2–O3 111°, C2–O3–C4 115°, O3–C4–O5 127°, O3–C4–O6 108°, O5–C4–O6 126°, C4–O6–C7 114°, O6–C7–C8 111°, C7–C8–C9 121°, C7–C8–C16 120°, C9–C8–C16 120°, C8–C9–C10 120°, C9–C10–C11 118°, C10–C11–N12 119°, C10–C11–C15 122°, N12–C11–C15 119°, C11–N12–O13 118°, C11–N12–O14 117°, O13–N12–O14 125°, C11–C15–C16 118°, C8–C16–C15 121°

# C=C[C@@H](CF)N/C=C\[SiH3]

atom,x (Å),y (Å),z (Å)
C1,1.993,-2.325,0.934
C2,1.172,-1.329,1.257
C3,-0.123,-1.057,0.551
C4,-1.267,-1.364,1.493
F5,-2.473,-1.068,0.868
N6,-0.224,0.343,0.165
C7,0.702,0.849,-0.729
C8,0.516,1.871,-1.587
Si9,-1.053,2.801,-1.847
H10,1.774,-2.983,0.103
H11,2.903,-2.506,1.487
H12,1.407,-0.663,2.080
H13,-0.207,-1.724,-0.316
H14,-1.273,-2.419,1.756
H15,-1.203,-0.749,2.391
H16,-1.177,0.624,-0.020
H17,1.668,0.361,-0.659
H18,1.392,2.159,-2.157
H19,-1.058,4.105,-1.150
H20,-1.269,3.056,-3.285
H21,-2.201,2.018,-1.332

Angles: C1–C2–C3 124°, C2–C3–C4 109°, C2–C3–N6 111°, C4–C3–N6 108°, C3–C4–F5 109°, C3–N6–C7 118°, N6–C7–C8 127°, C7–C8–Si9 126°

# CC(=O)NCC[C@@H](Cl)P(C)C

atom,x (Å),y (Å),z (Å)
C1,1.670,2.534,2.685
C2,0.415,2.311,1.879
O3,-0.042,3.166,1.140
N4,-0.177,1.097,2.023
C5,-1.383,0.760,1.293
C6,-1.121,0.434,-0.173
C7,-0.075,-0.646,-0.392
Cl8,-0.559,-2.159,0.485
P9,0.294,-0.884,-2.189
C10,-1.227,-1.731,-2.759
C11,1.438,-2.311,-2.116
H12,1.542,3.434,3.281
H13,1.915,1.700,3.339
H14,2.496,2.707,1.998
H15,0.238,0.415,2.629
H16,-1.846,-0.087,1.794
H17,-2.062,1.610,1.346
H18,-0.768,1.337,-0.674
H19,-2.063,0.138,-0.637
H20,0.861,-0.351,0.081
H21,-1.058,-2.079,-3.778
H22,-2.061,-1.032,-2.782
H23,-1.482,-2.583,-2.128
H24,1.669,-2.616,-3.136
H25,1.011,-3.154,-1.574
H26,2.370,-2.010,-1.639

Angles: C1–C2–O3 122°, C1–C2–N4 116°, O3–C2–N4 122°, C2–N4–C5 121°, N4–C5–C6 113°, C5–C6–C7 114°, C6–C7–Cl8 110°, C6–C7–P9 112°, Cl8–C7–P9 115°, C7–P9–C10 101°, C7–P9–C11 101°, C10–P9–C11 100°

# CS(=O)(=O)/C=C(/O)Cc1cccs1

atom,x (Å),y (Å),z (Å)
C1,-1.714,-1.211,-0.979
S2,-2.159,0.465,-0.646
O3,-3.587,0.556,-0.713
O4,-1.347,1.302,-1.484
C5,-1.728,0.691,1.026
C6,-0.550,1.148,1.477
O7,-0.297,1.268,2.801
C8,0.651,1.552,0.669
C9,1.421,0.366,0.167
C10,1.695,0.054,-1.135
C11,2.430,-1.158,-1.271
C12,2.690,-1.746,-0.068
S13,2.057,-0.828,1.233
H14,-0.640,-1.324,-0.859
H15,-2.263,-1.858,-0.300
H16,-2.011,-1.403,-2.009
H17,-2.521,0.412,1.708
H18,-1.062,0.972,3.305
H19,1.272,2.175,1.312
H20,0.332,2.132,-0.190
H21,1.358,0.665,-1.958
H22,2.746,-1.570,-2.216
H23,3.225,-2.659,0.126

Angles: C1–S2–O3 108°, C1–S2–O4 107°, C1–S2–C5 104°, O3–S2–O4 120°, O3–S2–C5 106°, O4–S2–C5 110°, S2–C5–C6 126°, C5–C6–O7 122°, C5–C6–C8 128°, O7–C6–C8 111°, C6–C8–C9 112°, C8–C9–C10 127°, C8–C9–S13 122°, C10–C9–S13 111°, C9–C10–C11 113°, C10–C11–C12 112°, C11–C12–S13 112°, C9–S13–C12 92°

# C#C[C@@H]1C=C(Cl)C1

atom,x (Å),y (Å),z (Å)
C1,1.697,-1.776,-1.146
C2,0.827,-0.970,-0.929
C3,-0.211,0.012,-0.653
C4,0.247,1.328,-0.033
C5,-0.481,1.125,1.068
Cl6,-0.746,2.042,2.483
C7,-1.037,-0.212,0.666
H8,2.462,-2.485,-1.341
H9,-0.852,0.141,-1.525
H10,0.909,2.105,-0.379
H11,-2.116,-0.255,0.527
H12,-0.697,-1.056,1.261

Angles: C1–C2–C3 179°, C2–C3–C4 116°, C2–C3–C7 116°, C4–C3–C7 87°, C3–C4–C5 92°, C4–C5–Cl6 133°, C4–C5–C7 97°, Cl6–C5–C7 130°, C3–C7–C5 84°

# O=NO/C=C/CS

atom,x (Å),y (Å),z (Å)
O1,-1.332,3.650,-1.296
N2,-0.902,2.921,-0.501
O3,-0.909,1.557,-1.008
C4,-0.404,0.711,-0.048
C5,-0.295,-0.593,-0.279
C6,0.263,-1.521,0.742
S7,1.787,-2.347,0.185
H8,-0.117,1.195,0.877
H9,-0.590,-0.999,-1.238
H10,-0.424,-2.343,0.942
H11,0.447,-1.006,1.683
H12,2.474,-1.226,-0.058

Angles: O1–N2–O3 110°, N2–O3–C4 109°, O3–C4–C5 121°, C4–C5–C6 122°, C5–C6–S7 113°

# OC1=CCC[C@@H]1[SiH3]

atom,x (Å),y (Å),z (Å)
O1,-1.463,-1.727,0.908
C2,-0.946,-0.730,0.143
C3,-1.029,-0.541,-1.178
C4,-0.231,0.670,-1.582
C5,0.000,1.393,-0.238
C6,-0.099,0.289,0.840
Si7,1.585,-0.418,1.298
H8,-1.932,-2.342,0.339
H9,-1.538,-1.196,-1.870
H10,0.717,0.377,-2.042
H11,-0.749,1.308,-2.297
H12,0.943,1.941,-0.216
H13,-0.802,2.113,-0.078
H14,-0.586,0.645,1.751
H15,1.461,-1.580,2.198
H16,2.390,0.626,1.966
H17,2.279,-0.830,0.060

Angles: O1–C2–C3 130°, O1–C2–C6 117°, C3–C2–C6 114°, C2–C3–C4 110°, C3–C4–C5 103°, C4–C5–C6 105°, C2–C6–C5 101°, C2–C6–Si7 111°, C5–C6–Si7 112°